Calculated bond dissociation enthalpies (isolated molecules, 298.15 K, some bonds left out, from a machine-learned potential, ±0.5 kcal/mol):

C#Cc1ccccc1S(C)(=O)=O:

bond: radicals formed | bond dissociation enthalpy (kcal/mol)
C-C: [C]#C + CS(=O)(=O)c1[c]cccc1 | 138.9
C-H: [C]#Cc1ccccc1S(C)(=O)=O + hydrogen atom, [H] | 131.7
C-H: C#Cc1ccc[c]c1S(C)(=O)=O + hydrogen atom, [H] | 115.2
C-H: C#Cc1[c]cccc1S(C)(=O)=O + hydrogen atom, [H] | 114.3
C-H: C#Cc1cc[c]cc1S(C)(=O)=O + hydrogen atom, [H] | 113.5
C-H: C#Cc1c[c]ccc1S(C)(=O)=O + hydrogen atom, [H] | 113.2
C-H: C#Cc1ccccc1S([CH2])(=O)=O + hydrogen atom, [H] | 104.4
C-S: C#Cc1[c]cccc1 + C[S](=O)=O | 81.7
C-S: C#Cc1ccccc1[S](=O)=O + methyl radical, [CH3] | 72.7

N#CCC(Br)CCc1ccc(C(F)(F)F)cc1:

C-F: N#CCC(Br)CCc1ccc([C](F)F)cc1 + fluorine atom, [F] | 119.3
C-C: [C]#N + [CH2]C(Br)CCc1ccc(C(F)(F)F)cc1 | 117.4
C-H: N#CCC(Br)CCc1c[c]c(C(F)(F)F)cc1 + hydrogen atom, [H] | 114.2
C-H: N#CCC(Br)CCc1[c]cc(C(F)(F)F)cc1 + hydrogen atom, [H] | 113.2
C-C: N#CCC(Br)CCc1cc[c]cc1 + F[C](F)F | 110.8
C-C: [CH2]CC(Br)CC#N + FC(F)(F)c1cc[c]cc1 | 104.5
C-H: N#CC[C](Br)CCc1ccc(C(F)(F)F)cc1 + hydrogen atom, [H] | 97.1
C-H: N#CCC(Br)[CH]Cc1ccc(C(F)(F)F)cc1 + hydrogen atom, [H] | 96.9
C-H: N#C[CH]C(Br)CCc1ccc(C(F)(F)F)cc1 + hydrogen atom, [H] | 93.0
C-C: N#CC[CH]Br + [CH2]Cc1ccc(C(F)(F)F)cc1 | 92.2
C-H: N#CCC(Br)C[CH]c1ccc(C(F)(F)F)cc1 + hydrogen atom, [H] | 88.9
C-C: [CH2]C#N + FC(F)(F)c1ccc(CC[CH]Br)cc1 | 81.8
C-C: [CH2]C(Br)CC#N + [CH2]c1ccc(C(F)(F)F)cc1 | 77.4
C-Br: N#CC[CH]CCc1ccc(C(F)(F)F)cc1 + bromine atom, [Br] | 72.1

CCC(=O)Br:

C-H: [CH2]CC(=O)Br + hydrogen atom, [H] | 102.4
C-H: C[CH]C(=O)Br + hydrogen atom, [H] | 92.6
C-C: methyl radical, [CH3] + [CH2]C(=O)Br | 86.5
C-Br: CC[C]=O + bromine atom, [Br] | 69.9

CSc1cc(C)cc(CO)n1:

C-H: CSc1[c]c(C)cc(CO)n1 + hydrogen atom, [H] | 114.3
C-H: CSc1cc(C)[c]c(CO)n1 + hydrogen atom, [H] | 114.1
O-H: CSc1cc(C)cc(C[O])n1 + hydrogen atom, [H] | 106.1
C-C: CSc1c[c]cc(CO)n1 + methyl radical, [CH3] | 104.0
C-C: CSc1cc(C)c[c]n1 + [CH2]O | 98.0
C-H: [CH2]Sc1cc(C)cc(CO)n1 + hydrogen atom, [H] | 95.1
C-H: [CH2]c1cc(CO)nc(SC)c1 + hydrogen atom, [H] | 91.4
C-S: C[S] + Cc1c[c]nc(CO)c1 | 85.3
C-O: [CH2]c1cc(C)cc(SC)n1 + hydroxyl radical, [OH] | 84.0
C-H: CSc1cc(C)cc([CH]O)n1 + hydrogen atom, [H] | 79.5
C-S: methyl radical, [CH3] + Cc1cc([S])nc(CO)c1 | 73.0